A distorted molecule: calculated positions (Å), relaxed positions (Å), forces (eV/Å, ±0.009) and work on the way back, half of force times distance (eV); atoms in the order of the SMILES, hydrogens last

# NCC/C=C/C(=O)OO

atom  x (Å)   y (Å)   z (Å)   x0 (Å)  y0 (Å)  z0 (Å)  Fx (eV/Å)  Fy (eV/Å)  Fz (eV/Å)  work (eV)
N1    1.391   0.634   2.000   1.391   0.634   2.000   0.014      0.145      0.036      0.000
C2    1.734   -0.704  1.532   1.734   -0.704  1.532   3.205      4.098      -2.539     0.000
C3    1.552   -0.783  0.018   1.552   -0.783  0.018   0.068      0.055      -0.083     0.000
C4    0.116   -0.644  -0.359  0.116   -0.644  -0.359  0.013      -0.027     0.020      0.000
C5    -0.393  0.387   -1.037  -0.393  0.387   -1.037  -0.010     0.031      -0.020     0.000
C6    -1.832  0.431   -1.328  -1.832  0.431   -1.328  -0.042     -0.033     0.008      0.000
O7    -2.678  -0.375  -1.011  -2.678  -0.375  -1.011  0.027      0.031      -0.011     0.000
O8    -2.135  1.542   -2.032  -2.135  1.542   -2.032  0.008      -0.008     0.009      0.000
O9    -3.541  1.585   -2.312  -3.541  1.585   -2.312  -0.001     -0.009     0.004      0.000
H10   1.560   0.717   2.994   1.560   0.717   2.994   -0.010     0.004      -0.007     0.000
H11   0.407   0.817   1.854   0.407   0.817   1.854   -0.022     0.002      0.010      0.000
H12   2.782   -0.886  1.769   2.782   -0.886  1.769   0.052      0.082      -0.065     0.000
H13   1.220   -1.407  1.947   1.149   -1.503  2.004   -3.296     -4.383     2.656      0.403
H14   1.918   -1.753  -0.328  1.918   -1.753  -0.328  -0.004     0.005      0.000      0.000
H15   2.145   -0.002  -0.454  2.145   -0.002  -0.454  -0.004     -0.005     -0.014     0.000
H16   -0.569  -1.423  -0.035  -0.569  -1.423  -0.035  -0.001     0.008      -0.005     0.000
H17   0.215   1.206   -1.393  0.215   1.206   -1.393  -0.003     -0.008     0.006      0.000
H18   -3.825  0.751   -1.880  -3.825  0.751   -1.880  0.005      0.011      -0.005     0.000

Sum of the work: 0.403 eV. Energy above the relaxed shape: 0.351 eV